## Geometry, computed (gas phase, Å, at the energy minimum)

42
C14H24N2O2
H 2.86 -1.04 0.62
C -1.17 -0.84 0.27
H 1.22 -1.38 0.13
H -3.00 -0.05 -1.47
C 1.82 -0.77 0.81
H -3.12 -1.02 2.73
C 2.10 0.54 -2.38
C -2.64 -1.08 0.51
H -0.82 -1.33 -1.97
C 2.04 0.28 -3.87
H -1.42 -2.67 -0.97
C -0.81 0.63 -0.01
C -2.91 -1.04 -1.02
H -1.44 1.03 -0.80
H -0.10 -0.80 3.71
H 2.50 1.01 0.14
C -1.01 -1.15 1.82
C 0.55 3.23 0.54
O 3.16 0.78 -1.82
H 0.11 0.52 2.58
H -2.70 -2.16 0.68
C 0.10 -0.56 2.66
H -1.02 1.23 0.87
C -1.42 -1.59 -1.10
H -3.70 -1.68 -1.40
H 0.83 4.23 0.23
N 0.89 0.48 -1.76
H 1.20 2.90 1.34
H -0.49 3.26 0.90
H -2.47 0.51 2.10
C 0.63 1.01 -0.42
H 3.00 -0.11 -4.20
H 2.23 -0.65 2.91
H 1.25 -0.42 -4.13
O 0.68 2.42 -0.62
H 1.85 1.22 -4.39
C -2.48 -0.57 1.97
H -1.05 -2.23 1.97
H 0.09 0.48 -2.37
H 1.52 -2.18 2.41
C 1.48 -1.09 2.26
N 1.64 0.65 0.53
SMILES: CO[C@]1(NC(C)=O)C[C@]23CC[C@@H]2C[C@@H]3CCCN1